## Calculated bonds broken and formed (gas phase, 298.15 K, bond dissociation enthalpies in kJ/mol, from a machine-learned potential, ±2 kJ/mol)

O=CC1CCCCC1C(F)(F)F + water (O) -> OC(F)(F)F + formylcyclohexane (O=CC1CCCCC1)
Broken: C-C in O=CC1CCCCC1C(F)(F)F 413.3, O-H in water (O) 496.4
Formed: C-O in OC(F)(F)F 479.6, C-H in formylcyclohexane (O=CC1CCCCC1) 416.1
ΔH = 909.7 - 895.7 = 14.0 kJ/mol

O=CC1CCCCC1Cl + hydrogen peroxide (OO) -> O=CC1CC(O)CCC1Cl + water (O)
Broken: C-H in O=CC1CCCCC1Cl 414.5, O-O in hydrogen peroxide (OO) 209.5
Formed: C-O in O=CC1CC(O)CCC1Cl 404.9, H-O in water (O) 496.4
ΔH = 624.0 - 901.3 = -277.3 kJ/mol